Computed vibrations (isolated molecules, harmonic):

C=CC/C=C/N, C5H9N

Harmonic vibrations (cm^-1): 75, 90, 187, 283, 334, 383, 395, 524, 660, 682, 818, 891, 931, 947, 964, 1020, 1041, 1107, 1148, 1215, 1271, 1308, 1323, 1336, 1389, 1456, 1481, 1655, 1690, 1736, 3021, 3066, 3140, 3140, 3152, 3166, 3234, 3556, 3660
Zero-point energy: 82.2 kcal/mol
Entropy at 298.15 K (vibrations below 60 cm^-1 counted as 60): 348.2 J/(mol K)
Rotational constants (GHz): 14.800, 1.364, 1.334

C=C(CO/C=C/C#N)c1ccc(C#N)cc1, C13H10N2O

Harmonic vibrations (cm^-1): 18, 40, 63, 91, 113, 132, 143, 171, 210, 228, 283, 295, 338, 407, 426, 449, 480, 510, 517, 545, 553, 592, 638, 652, 656, 718, 763, 797, 807, 850, 862, 936, 944, 976, 978, 990, 993, 1024, 1039, 1065, 1131, 1137, 1203, 1227, 1230, 1292, 1301, 1317, 1335, 1353, 1366, 1392, 1435, 1458, 1504, 1549, 1601, 1658, 1680, 1682, 2277, 2281, 3051, 3111, 3148, 3195, 3199, 3213, 3213, 3214, 3234, 3241
Zero-point energy: 123.7 kcal/mol
Entropy at 298.15 K (vibrations below 60 cm^-1 counted as 60): 506.6 J/(mol K)
Rotational constants (GHz): 0.870, 0.277, 0.251

CN[C@@H]1CCc2cc(B(O)OC(=O)O)ccc21, C11H14BNO4

Harmonic vibrations (cm^-1): 32, 43, 67, 75, 98, 107, 129, 168, 208, 222, 224, 244, 307, 313, 375, 398, 441, 450, 496, 542, 574, 594, 599, 649, 677, 702, 750, 762, 778, 797, 802, 828, 846, 872, 894, 911, 938, 967, 977, 984, 1034, 1059, 1080, 1112, 1136, 1138, 1149, 1173, 1190, 1204, 1226, 1234, 1242, 1289, 1295, 1320, 1330, 1341, 1361, 1370, 1435, 1440, 1455, 1458, 1478, 1482, 1496, 1503, 1524, 1533, 1618, 1661, 1788, 2959, 2969, 3052, 3056, 3081, 3100, 3118, 3127, 3169, 3179, 3192, 3526, 3692, 3810
Zero-point energy: 157.3 kcal/mol
Entropy at 298.15 K (vibrations below 60 cm^-1 counted as 60): 527.4 J/(mol K)
Rotational constants (GHz): 1.404, 0.185, 0.168

C(=N/CCO[C@@H]1CC[C@@H]2C[C@@H]21)/c1cccnc1, C14H18N2O

Harmonic vibrations (cm^-1): 18, 33, 38, 50, 98, 117, 138, 184, 196, 261, 295, 306, 360, 374, 404, 422, 457, 470, 541, 591, 623, 632, 648, 707, 734, 784, 809, 834, 845, 846, 877, 886, 905, 930, 949, 962, 971, 991, 995, 1009, 1033, 1043, 1047, 1055, 1059, 1066, 1086, 1109, 1114, 1139, 1143, 1153, 1161, 1200, 1204, 1215, 1236, 1245, 1263, 1272, 1295, 1308, 1337, 1351, 1357, 1372, 1376, 1391, 1406, 1411, 1437, 1454, 1493, 1501, 1502, 1513, 1514, 1520, 1614, 1636, 1699, 2984, 2995, 3031, 3045, 3052, 3064, 3084, 3089, 3090, 3118, 3144, 3156, 3175, 3186, 3195, 3196, 3208, 3234
Zero-point energy: 188.2 kcal/mol
Entropy at 298.15 K (vibrations below 60 cm^-1 counted as 60): 516.7 J/(mol K)
Rotational constants (GHz): 0.846, 0.261, 0.223

C(=N/CCO[C@@H]1CC[C@H]2C[C@H]21)/c1cccnc1, C14H18N2O

Harmonic vibrations (cm^-1): 8, 34, 35, 50, 101, 123, 145, 197, 202, 267, 305, 324, 346, 385, 404, 421, 446, 470, 502, 604, 632, 635, 705, 726, 734, 802, 809, 820, 831, 844, 879, 890, 900, 909, 939, 960, 976, 986, 995, 1025, 1028, 1036, 1044, 1054, 1059, 1066, 1073, 1097, 1115, 1126, 1142, 1147, 1160, 1196, 1200, 1210, 1229, 1244, 1264, 1273, 1294, 1316, 1322, 1343, 1352, 1372, 1376, 1387, 1401, 1412, 1436, 1454, 1485, 1497, 1504, 1510, 1513, 1518, 1614, 1636, 1698, 2999, 3010, 3032, 3051, 3053, 3067, 3084, 3089, 3096, 3119, 3142, 3154, 3175, 3188, 3196, 3198, 3208, 3231
Zero-point energy: 188.2 kcal/mol
Entropy at 298.15 K (vibrations below 60 cm^-1 counted as 60): 513.9 J/(mol K)
Rotational constants (GHz): 0.785, 0.282, 0.242

Cc1cc(B(O)O)c(/C=N\[C@@H]2C[C@@H](C(C)C)NCN2)cc1C=O, C16H24BN3O3

Harmonic vibrations (cm^-1): 7, 28, 38, 43, 56, 56, 63, 112, 125, 137, 142, 168, 189, 195, 219, 232, 244, 252, 272, 285, 305, 317, 348, 356, 372, 405, 414, 426, 429, 444, 452, 486, 507, 516, 530, 554, 570, 598, 616, 679, 685, 700, 723, 759, 781, 797, 820, 852, 872, 879, 907, 912, 922, 930, 934, 946, 970, 982, 990, 1006, 1018, 1020, 1032, 1057, 1064, 1071, 1089, 1116, 1147, 1163, 1172, 1184, 1200, 1213, 1218, 1243, 1244, 1280, 1284, 1295, 1311, 1336, 1349, 1352, 1354, 1366, 1386, 1390, 1398, 1401, 1403, 1417, 1422, 1425, 1432, 1450, 1470, 1480, 1484, 1492, 1493, 1497, 1500, 1510, 1517, 1522, 1529, 1586, 1652, 1684, 1753, 2922, 2989, 3016, 3025, 3026, 3029, 3030, 3044, 3050, 3094, 3096, 3099, 3100, 3114, 3118, 3125, 3132, 3140, 3141, 3155, 3473, 3513, 3847, 3886
Zero-point energy: 249.0 kcal/mol
Entropy at 298.15 K (vibrations below 60 cm^-1 counted as 60): 666.9 J/(mol K)
Rotational constants (GHz): 0.402, 0.156, 0.130